**Computed geometry (gas phase, Å, at the energy minimum)**

24
C10H12OSi
H 0.25 -1.30 2.60
C 0.49 -1.14 1.55
C -1.64 1.93 1.24
C 1.35 -1.98 0.95
C -0.17 0.03 0.95
H 1.62 -3.40 3.24
H -1.01 1.22 -4.39
Si 2.12 -3.40 1.85
H 3.59 -3.30 1.86
C -1.45 2.28 -0.09
C -1.01 0.81 1.75
H -0.62 2.91 -2.58
H 1.60 -1.82 -0.09
H -0.98 -0.12 -3.13
C -0.70 0.89 -3.41
H 0.65 -0.19 -1.04
C -0.00 0.39 -0.39
H -2.27 2.54 1.87
H -1.94 3.17 -0.50
H -1.14 0.54 2.79
C -0.64 1.50 -0.91
C -0.47 1.87 -2.34
O 0.62 1.27 -3.04
H 1.76 -4.69 1.22
SMILES: [SiH3]/C=C/c1cccc([C@@H]2CO2)c1